**Geometry and vibrations, computed (isolated molecules, Å, at the energy minimum)**

CC[C@H]1N[C@H]1C, C5H11N:

Frequencies (harmonic, cm-1): 82, 150, 205, 226, 285, 385, 454, 526, 753, 797, 824, 898, 954, 987, 997, 1060, 1071, 1106, 1125, 1170, 1229, 1265, 1279, 1312, 1345, 1407, 1412, 1440, 1481, 1484, 1502, 1507, 1511, 1520, 3036, 3039, 3044, 3094, 3110, 3111, 3120, 3122, 3128, 3148, 3524
Zero-point energy: 408 kJ/mol
Entropy at 298.15 K (vibrations below 60 cm^-1 counted as 60): 343.5 J/(mol K)
Rotational constants (GHz): 7.147, 2.223, 1.946

17
C5H11N
H 0.268 -0.654 2.083
H -1.346 -0.988 2.693
H -2.356 0.182 0.708
H 1.435 -0.838 -2.003
H 1.202 0.824 -2.547
H 1.420 -0.060 0.375
H 1.128 1.588 -0.161
H -1.702 -1.367 -0.860
C -0.751 -0.279 2.118
C -1.317 -0.129 0.737
C -0.515 0.263 -0.445
C 1.612 0.206 -1.748
N -0.921 -1.142 -0.257
H -0.755 0.675 2.646
H 2.688 0.371 -1.717
H -1.053 0.814 -1.210
C 0.962 0.537 -0.412

CC[C@H]1N[C@@H]1C, C5H11N:

Frequencies (harmonic, cm-1): 93, 162, 206, 227, 295, 371, 432, 490, 764, 799, 844, 902, 965, 992, 999, 1060, 1086, 1128, 1142, 1158, 1231, 1249, 1286, 1303, 1348, 1383, 1416, 1420, 1488, 1495, 1499, 1507, 1513, 1520, 3030, 3034, 3042, 3080, 3103, 3107, 3109, 3117, 3119, 3139, 3496
Zero-point energy: 408 kJ/mol
Entropy at 298.15 K (vibrations below 60 cm^-1 counted as 60): 342.7 J/(mol K)
Rotational constants (GHz): 6.719, 2.206, 1.833

17
C5H11N
H -1.165 -2.006 0.743
H 0.231 2.128 -2.503
N -0.516 -1.708 0.022
H 1.469 -0.926 0.137
H 1.020 1.842 -0.952
H 1.038 -1.602 2.582
H 1.145 0.153 2.430
C -0.386 0.296 -1.515
H -0.434 -0.626 2.546
C 0.511 -0.849 0.639
C 0.079 1.746 -1.495
H 0.348 -0.337 -2.017
C 0.571 -0.725 2.133
C -0.593 -0.243 -0.130
H -1.349 0.265 0.462
H -0.654 2.385 -1.002
H -1.315 0.205 -2.080

CC[C@H]1N[C@H]1C(=O)O, C5H9NO2:

Frequencies (harmonic, cm-1): 68, 76, 185, 201, 238, 277, 422, 434, 480, 608, 658, 751, 789, 817, 857, 900, 968, 1031, 1048, 1071, 1135, 1160, 1166, 1215, 1252, 1294, 1311, 1339, 1358, 1420, 1446, 1467, 1500, 1508, 1515, 1801, 3037, 3049, 3095, 3115, 3123, 3141, 3196, 3467, 3772
Zero-point energy: 375 kJ/mol
Entropy at 298.15 K (vibrations below 60 cm^-1 counted as 60): 374.0 J/(mol K)
Rotational constants (GHz): 2.766, 1.696, 1.373

17
C5H9NO2
C -0.870 -0.744 0.261
C -0.682 1.657 0.937
O 1.374 -0.122 -1.780
H -0.687 0.903 -1.085
H -1.123 1.425 1.907
H -0.953 2.680 0.682
H -1.374 -1.075 1.162
C -1.159 0.679 -0.129
C 1.500 -0.615 -0.686
H -0.646 -1.382 -1.647
N -0.722 -1.806 -0.725
C 0.461 -1.386 0.033
H 0.402 1.612 1.046
H 3.250 0.000 -0.499
H -2.237 0.779 -0.271
O 2.632 -0.515 0.035
H 0.836 -2.090 0.761